## Reaction enthalpies from bond strengths (computed, gas phase, 298.15 K, bond dissociation enthalpies in kJ/mol, from a machine-learned potential, ±2 kJ/mol)

O=C(O)Cc1cc(C2CO2)on1 + ammonia (N) -> aminooxirane (NC1CO1) + O=C(O)Cc1ccon1: ΔH 27.8 kJ/mol
  broken: C-C in O=C(O)Cc1cc(C2CO2)on1 484.1, N-H in ammonia (N) 448.6
  formed: C-N in aminooxirane (NC1CO1) 407.9, C-H in O=C(O)Cc1ccon1 497.0

O=C(O)Cc1cc(CCl)no1 + hydrogen sulfide (S) -> O=C(O)S + Cc1cc(CCl)no1: ΔH 4.9 kJ/mol
  broken: C-C in O=C(O)Cc1cc(CCl)no1 329.3, S-H in hydrogen sulfide (S) 380.5
  formed: C-S in O=C(O)S 326.6, C-H in Cc1cc(CCl)no1 378.3

O=C(O)c1cc(-c2ccccc2)no1 + ammonia (N) -> hydroxylamine (NO) + O=Cc1cc(-c2ccccc2)no1: ΔH 255.0 kJ/mol
  broken: O-C in O=C(O)c1cc(-c2ccccc2)no1 459.0, N-H in ammonia (N) 448.6
  formed: O-N in hydroxylamine (NO) 265.9, C-H in O=Cc1cc(-c2ccccc2)no1 386.7

O=C(O)c1cc(Cc2ccccc2)no1 + chlorine (ClCl) -> chloromethylbenzene (ClCc1ccccc1) + O=C(O)c1cc(Cl)no1: ΔH -57.0 kJ/mol
  broken: C-C in O=C(O)c1cc(Cc2ccccc2)no1 410.9, Cl-Cl in chlorine (ClCl) 242.0
  formed: C-Cl in chloromethylbenzene (ClCc1ccccc1) 299.6, C-Cl in O=C(O)c1cc(Cl)no1 410.3

O=C(O)c1cc(S)no1 + hydrogen chloride (Cl) -> O=C(O)Cl + Sc1ccon1: ΔH 35.7 kJ/mol
  broken: C-C in O=C(O)c1cc(S)no1 452.4, Cl-H in hydrogen chloride (Cl) 431.1
  formed: C-Cl in O=C(O)Cl 352.0, C-H in Sc1ccon1 495.8

O=C(O)c1ccno1 + hydrogen bromide (Br) -> O=C(O)c1cc(Br)no1 + hydrogen ([H][H]): ΔH 73.9 kJ/mol
  broken: C-H in O=C(O)c1ccno1 492.9, Br-H in hydrogen bromide (Br) 364.7
  formed: C-Br in O=C(O)c1cc(Br)no1 348.3, H-H in hydrogen ([H][H]) 435.4